## Computed heats of reaction (gas phase, 298.15 K, from a machine-learned potential, ±3 kJ/mol)

reaction	type	reaction enthalpy (kJ/mol)
CC(C)(C)c1ccc2cc(C#N)oc2c1 + ClCl (chlorine) -> CC(C)(CCl)c1ccc2cc(C#N)oc2c1 + Cl (hydrogen chloride)	chlorination of a saturated carbon	-118
CC(C)(C)c1ccc2cc(C#N)oc2c1 + O (water) -> CC(C)(C)c1ccc2cc(C(N)=O)oc2c1	addition of water to the C≡N bond	-93
Cc1ccncc1Br + ClCl (chlorine) -> Cc1ccnc(Cl)c1Br + Cl (hydrogen chloride)	chlorination of the aromatic ring	-120
Cc1ccncc1Br + O[N+](=O)[O-] (nitric acid) -> Cc1ccnc([N+](=O)[O-])c1Br + O (water)	nitration of the aromatic ring with nitric acid	-100